## Calculated effects of one substituent (isolated molecules, 298.15 K, ±0.5 kcal/mol)

### Bond dissociation enthalpy

substituent: molecule, product, bond dissociation enthalpy (kcal/mol)
- acetoxy: CC(=O)ONC(=O)NCC#N, CC(=O)ON[C]=O + N#CC[NH], 95.6
- carboxymethyl: N#CCNC(=O)NCC(=O)O, N#CC[NH] + O=[C]NCC(=O)O, 95.3
- cyanomethyl: N#CCNC(=O)NCC#N, N#CC[NH] + N#CCN[C]=O, 95.7
- H: N#CCNC(N)=O, N#CC[NH] + N[C]=O, 94.4
- isopropyl: CC(C)NC(=O)NCC#N, CC(C)N[C]=O + N#CC[NH], 94.3

### Deprotonation enthalpy

substituent: molecule, product, deprotonation enthalpy (kcal/mol)
- amino: CC(=O)NNC(=O)NN, CC(=O)N[N-]C(=O)NN, 338.6
- cyano: CC(=O)NNC(=O)NC#N, CC(=O)N[N-]C(=O)NC#N, 324.2
- trimethylsilyl: CC(=O)NNC(=O)N[Si](C)(C)C, CC(=O)N[N-]C(=O)N[Si](C)(C)C, 338.1
- trifluoromethyl: CC(=O)NNC(=O)NC(F)(F)F, CC(=O)N[N-]C(=O)NC(F)(F)F, 328.3
- trifluoromethoxy: CC(=O)NNC(=O)NOC(F)(F)F, CC(=O)N[N-]C(=O)NOC(F)(F)F, 328.5

### Proton affinity

substituent: molecule, product, proton affinity (kcal/mol)
- cyclopropyl: c1ccc(CCNc2cccc(C3CC3)c2)cc1, c1ccc(CC[NH2+]c2cccc(C3CC3)c2)cc1, 227.3
- vinyl: C=Cc1cccc(NCCc2ccccc2)c1, C=Cc1cccc([NH2+]CCc2ccccc2)c1, 225.5
- methyl: Cc1cccc(NCCc2ccccc2)c1, Cc1cccc([NH2+]CCc2ccccc2)c1, 226.5
- cyano: N#Cc1cccc(NCCc2ccccc2)c1, N#Cc1cccc([NH2+]CCc2ccccc2)c1, 216.0
- carboxy: O=C(O)c1cccc(NCCc2ccccc2)c1, O=C(O)c1cccc([NH2+]CCc2ccccc2)c1, 221.8